## Reaction energies, calculated (gas phase, 298.15 K, ±0.04 eV)

reaction                                                                                                           type                                                            reaction enthalpy (eV)  Gibbs energy of reaction (eV)  log10 K
CC(Cl)c1ccc2cc(CO)oc2c1 + Cl (hydrogen chloride) = CCc1ccc2cc(CO)oc2c1 + ClCl (chlorine)                           reverse of the chlorination of a saturated carbon               1.305                   1.262                          -21.3
CCc1ccc2cc(CO)oc2c1[N+](=O)[O-] + O (water) = CCc1ccc2cc(CO)oc2c1 + O[N+](=O)[O-] (nitric acid)                    reverse of the nitration of the aromatic ring with nitric acid  1.081                   1.002                          -16.9
CCc1cc2oc(CO)cc2cc1Cl + Cl (hydrogen chloride) = CCc1ccc2cc(CO)oc2c1 + ClCl (chlorine)                             reverse of the chlorination of the aromatic ring                1.269                   1.232                          -20.8
OCc1cc2ccc(CCCl)cc2o1 + Cl (hydrogen chloride) = CCc1ccc2cc(CO)oc2c1 + ClCl (chlorine)                             reverse of the chlorination of a saturated carbon               1.252                   1.227                          -20.7
CCc1ccc2cc(C)oc2c1 + CO (methanol) = CCc1ccc2cc(CO)oc2c1 + C (methane)                                             reverse of the exchange of groups with methane                  -0.144                  -0.065                         1.1
CCc1ccc2cc(C=O)oc2c1 + [H][H] (hydrogen) = CCc1ccc2cc(CO)oc2c1                                                     reverse of the loss of hydrogen from the alcohol                -0.700                  -0.343                         5.8
CCc1ccc2c([N+](=O)[O-])c(CO)oc2c1 + O (water) = CCc1ccc2cc(CO)oc2c1 + O[N+](=O)[O-] (nitric acid)                  reverse of the nitration of the aromatic ring with nitric acid  1.279                   1.180                          -20.0
CCc1ccc2c(Cl)c(CO)oc2c1 + Cl (hydrogen chloride) = CCc1ccc2cc(CO)oc2c1 + ClCl (chlorine)                           reverse of the chlorination of the aromatic ring                1.164                   1.147                          -19.4
CCc1ccc2cc(Cc3ccc(Cl)cc3)oc2c1 + Cl (hydrogen chloride) = CCc1ccc2cc(Cc3ccccc3)oc2c1 + ClCl (chlorine)             reverse of the chlorination of the aromatic ring                1.248                   1.214                          -20.5
ClCCc1ccc2cc(Cc3ccccc3)oc2c1 + Cl (hydrogen chloride) = CCc1ccc2cc(Cc3ccccc3)oc2c1 + ClCl (chlorine)               reverse of the chlorination of a saturated carbon               1.261                   1.231                          -20.8
CCc1ccc2cc(C)oc2c1 + Cc1ccccc1 (toluene) = CCc1ccc2cc(Cc3ccccc3)oc2c1 + C (methane)                                reverse of the exchange of groups with methane                  -0.105                  0.045                          -0.8
CCc1cc2oc(Cc3ccccc3)cc2cc1[N+](=O)[O-] + O (water) = CCc1ccc2cc(Cc3ccccc3)oc2c1 + O[N+](=O)[O-] (nitric acid)      reverse of the nitration of the aromatic ring with nitric acid  1.237                   1.155                          -19.5
CCc1ccc2cc(Cc3cccc(Cl)c3)oc2c1 + Cl (hydrogen chloride) = CCc1ccc2cc(Cc3ccccc3)oc2c1 + ClCl (chlorine)             reverse of the chlorination of the aromatic ring                1.275                   1.239                          -20.9
CCc1ccc2cc(Cc3ccc([N+](=O)[O-])cc3)oc2c1 + O (water) = CCc1ccc2cc(Cc3ccccc3)oc2c1 + O[N+](=O)[O-] (nitric acid)    reverse of the nitration of the aromatic ring with nitric acid  1.321                   1.246                          -21.1
CC(Cl)c1ccc2cc(Cc3ccccc3)oc2c1 + Cl (hydrogen chloride) = CCc1ccc2cc(Cc3ccccc3)oc2c1 + ClCl (chlorine)             reverse of the chlorination of a saturated carbon               1.315                   1.272                          -21.5
CC (ethane) + Cc1ccc2cc(Cc3ccccc3)oc2c1 = CCc1ccc2cc(Cc3ccccc3)oc2c1 + C (methane)                                 reverse of the exchange of groups with methane                  -0.116                  -0.053                         0.9
CCc1cc2oc(Cl)cc2cc1[N+](=O)[O-] + O (water) = CCc1ccc2cc(Cl)oc2c1 + O[N+](=O)[O-] (nitric acid)                    reverse of the nitration of the aromatic ring with nitric acid  1.205                   1.125                          -19.0
CC (ethane) + Cc1ccc2cc(Cl)oc2c1 = CCc1ccc2cc(Cl)oc2c1 + C (methane)                                               reverse of the exchange of groups with methane                  -0.117                  -0.059                         1.0
CCc1cc2oc(Cl)cc2cc1Cl + Cl (hydrogen chloride) = CCc1ccc2cc(Cl)oc2c1 + ClCl (chlorine)                             reverse of the chlorination of the aromatic ring                1.263                   1.229                          -20.8
CC(Cl)c1ccc2cc(Cl)oc2c1 + Cl (hydrogen chloride) = CCc1ccc2cc(Cl)oc2c1 + ClCl (chlorine)                           reverse of the chlorination of a saturated carbon               1.299                   1.258                          -21.3
CCc1cc([N+](=O)[O-])c2cc(Cl)oc2c1 + O (water) = CCc1ccc2cc(Cl)oc2c1 + O[N+](=O)[O-] (nitric acid)                  reverse of the nitration of the aromatic ring with nitric acid  1.320                   1.255                          -21.2
ClCCc1ccc2cc(Cl)oc2c1 + Cl (hydrogen chloride) = CCc1ccc2cc(Cl)oc2c1 + ClCl (chlorine)                             reverse of the chlorination of a saturated carbon               1.247                   1.223                          -20.7
CCc1ccc2c(Cl)c(Cl)oc2c1 + Cl (hydrogen chloride) = CCc1ccc2cc(Cl)oc2c1 + ClCl (chlorine)                           reverse of the chlorination of the aromatic ring                1.128                   1.111                          -18.8
CCc1cc2oc(N(C)C)cc2cc1Cl + Cl (hydrogen chloride) = CCc1ccc2cc(N(C)C)oc2c1 + ClCl (chlorine)                       reverse of the chlorination of the aromatic ring                1.293                   1.261                          -21.3
CCc1ccc2cc(N(C)C)oc2c1Cl + Cl (hydrogen chloride) = CCc1ccc2cc(N(C)C)oc2c1 + ClCl (chlorine)                       reverse of the chlorination of the aromatic ring                1.249                   1.218                          -20.6
CCc1ccc2cc(N(C)C)oc2c1[N+](=O)[O-] + O (water) = CCc1ccc2cc(N(C)C)oc2c1 + O[N+](=O)[O-] (nitric acid)              reverse of the nitration of the aromatic ring with nitric acid  1.113                   1.047                          -17.7
CC (ethane) + Cc1ccc2cc(N(C)C)oc2c1 = CCc1ccc2cc(N(C)C)oc2c1 + C (methane)                                         reverse of the exchange of groups with methane                  -0.118                  -0.058                         1.0
CCc1ccc2c([N+](=O)[O-])c(N(C)C)oc2c1 + O (water) = CCc1ccc2cc(N(C)C)oc2c1 + O[N+](=O)[O-] (nitric acid)            reverse of the nitration of the aromatic ring with nitric acid  1.234                   1.173                          -19.8
CN(C)c1cc2ccc(CCCl)cc2o1 + Cl (hydrogen chloride) = CCc1ccc2cc(N(C)C)oc2c1 + ClCl (chlorine)                       reverse of the chlorination of a saturated carbon               1.271                   1.244                          -21.0
CC(Cl)c1ccc2cc(N(C)C)oc2c1 + Cl (hydrogen chloride) = CCc1ccc2cc(N(C)C)oc2c1 + ClCl (chlorine)                     reverse of the chlorination of a saturated carbon               1.331                   1.293                          -21.9
CCc1cc(Cl)c2cc(N)oc2c1 + Cl (hydrogen chloride) = CCc1ccc2cc(N)oc2c1 + ClCl (chlorine)                             reverse of the chlorination of the aromatic ring                1.311                   1.289                          -21.8
CCc1ccc2cc(N)oc2c1[N+](=O)[O-] + O (water) = CCc1ccc2cc(N)oc2c1 + O[N+](=O)[O-] (nitric acid)                      reverse of the nitration of the aromatic ring with nitric acid  1.108                   1.034                          -17.5
CCc1ccc2c([N+](=O)[O-])c(N)oc2c1 + O (water) = CCc1ccc2cc(N)oc2c1 + O[N+](=O)[O-] (nitric acid)                    reverse of the nitration of the aromatic ring with nitric acid  1.562                   1.514                          -25.6
CC (ethane) + Cc1ccc2cc(N)oc2c1 = CCc1ccc2cc(N)oc2c1 + C (methane)                                                 reverse of the exchange of groups with methane                  -0.119                  -0.061                         1.0
CCc1ccc2c(Cl)c(N)oc2c1 + Cl (hydrogen chloride) = CCc1ccc2cc(N)oc2c1 + ClCl (chlorine)                             reverse of the chlorination of the aromatic ring                1.199                   1.182                          -20.0
Nc1cc2ccc(CCCl)cc2o1 + Cl (hydrogen chloride) = CCc1ccc2cc(N)oc2c1 + ClCl (chlorine)                               reverse of the chlorination of a saturated carbon               1.270                   1.250                          -21.1
CC(Cl)c1ccc2cc(N)oc2c1 + Cl (hydrogen chloride) = CCc1ccc2cc(N)oc2c1 + ClCl (chlorine)                             reverse of the chlorination of a saturated carbon               1.328                   1.289                          -21.8
CCc1ccc2cc(NC(=O)CCl)oc2c1 + Cl (hydrogen chloride) = CCc1ccc2cc(NC(C)=O)oc2c1 + ClCl (chlorine)                   reverse of the chlorination of a saturated carbon               1.148                   1.094                          -18.5
CC (ethane) + CCc1ccc2cc(NC=O)oc2c1 = CCc1ccc2cc(NC(C)=O)oc2c1 + C (methane)                                       reverse of the exchange of groups with methane                  -0.394                  -0.386                         6.5
CCc1ccc2cc(NC(C)=O)oc2c1Cl + Cl (hydrogen chloride) = CCc1ccc2cc(NC(C)=O)oc2c1 + ClCl (chlorine)                   reverse of the chlorination of the aromatic ring                1.238                   1.207                          -20.4
CC(=O)Nc1cc2ccc(C(C)Cl)cc2o1 + Cl (hydrogen chloride) = CCc1ccc2cc(NC(C)=O)oc2c1 + ClCl (chlorine)                 reverse of the chlorination of a saturated carbon               1.318                   1.277                          -21.6
CCc1ccc2c([N+](=O)[O-])c(NC(C)=O)oc2c1 + O (water) = CCc1ccc2cc(NC(C)=O)oc2c1 + O[N+](=O)[O-] (nitric acid)        reverse of the nitration of the aromatic ring with nitric acid  1.276                   1.171                          -19.8
CCc1ccc2c(Cl)c(NC(C)=O)oc2c1 + Cl (hydrogen chloride) = CCc1ccc2cc(NC(C)=O)oc2c1 + ClCl (chlorine)                 reverse of the chlorination of the aromatic ring                1.072                   1.052                          -17.8
CCc1ccc2cc(NC(C)=O)oc2c1[N+](=O)[O-] + O (water) = CCc1ccc2cc(NC(C)=O)oc2c1 + O[N+](=O)[O-] (nitric acid)          reverse of the nitration of the aromatic ring with nitric acid  1.084                   1.016                          -17.2
CC(=O)O (acetic acid) + CCc1ccc2cc(N)oc2c1 = CCc1ccc2cc(NC(C)=O)oc2c1 + O (water)                                  reverse of the hydrolysis of the C(=O)-N bond                   -0.069                  -0.002                         0.0
CCc1ccc2c(Cl)c(S(C)(=O)=O)oc2c1 + Cl (hydrogen chloride) = CCc1ccc2cc(S(C)(=O)=O)oc2c1 + ClCl (chlorine)           reverse of the chlorination of the aromatic ring                1.034                   1.008                          -17.0
CCc1cc(Cl)c2cc(S(C)(=O)=O)oc2c1 + Cl (hydrogen chloride) = CCc1ccc2cc(S(C)(=O)=O)oc2c1 + ClCl (chlorine)           reverse of the chlorination of the aromatic ring                1.258                   1.233                          -20.8
CCc1ccc2cc(S(=O)(=O)CCl)oc2c1 + Cl (hydrogen chloride) = CCc1ccc2cc(S(C)(=O)=O)oc2c1 + ClCl (chlorine)             reverse of the chlorination of a saturated carbon               0.988                   0.951                          -16.1
CCc1cc([N+](=O)[O-])c2cc(S(C)(=O)=O)oc2c1 + O (water) = CCc1ccc2cc(S(C)(=O)=O)oc2c1 + O[N+](=O)[O-] (nitric acid)  reverse of the nitration of the aromatic ring with nitric acid  1.254                   1.186                          -20.0
CS(=O)(=O)c1cc2ccc(CCCl)cc2o1 + Cl (hydrogen chloride) = CCc1ccc2cc(S(C)(=O)=O)oc2c1 + ClCl (chlorine)             reverse of the chlorination of a saturated carbon               1.218                   1.175                          -19.9
CCc1ccc2c([N+](=O)[O-])c(S(C)(=O)=O)oc2c1 + O (water) = CCc1ccc2cc(S(C)(=O)=O)oc2c1 + O[N+](=O)[O-] (nitric acid)  reverse of the nitration of the aromatic ring with nitric acid  0.907                   0.826                          -14.0
CC (ethane) + Cc1ccc2cc(S(C)(=O)=O)oc2c1 = CCc1ccc2cc(S(C)(=O)=O)oc2c1 + C (methane)                               reverse of the exchange of groups with methane                  -0.114                  -0.053                         0.9
ClCCc1ccc2ccoc2c1 + Cl (hydrogen chloride) = CCc1ccc2ccoc2c1 + ClCl (chlorine)                                     reverse of the chlorination of a saturated carbon               1.256                   1.237                          -20.9
CCc1cc2occc2cc1Cl + Cl (hydrogen chloride) = CCc1ccc2ccoc2c1 + ClCl (chlorine)                                     reverse of the chlorination of the aromatic ring                1.273                   1.236                          -20.9
CCc1cc(Cl)c2ccoc2c1 + Cl (hydrogen chloride) = CCc1ccc2ccoc2c1 + ClCl (chlorine)                                   reverse of the chlorination of the aromatic ring                1.294                   1.273                          -21.5
CC (ethane) + Cc1ccc2ccoc2c1 = CCc1ccc2ccoc2c1 + C (methane)                                                       reverse of the exchange of groups with methane                  -0.116                  -0.060                         1.0
CCc1ccc2cc([N+](=O)[O-])oc2c1 + O (water) = CCc1ccc2ccoc2c1 + O[N+](=O)[O-] (nitric acid)                          reverse of the nitration of the aromatic ring with nitric acid  1.096                   1.041                          -17.6
CCc1cc2occc2cc1[N+](=O)[O-] + O (water) = CCc1ccc2ccoc2c1 + O[N+](=O)[O-] (nitric acid)                            reverse of the nitration of the aromatic ring with nitric acid  1.230                   1.148                          -19.4
CC(Cl)c1ccc2ccoc2c1 + Cl (hydrogen chloride) = CCc1ccc2ccoc2c1 + ClCl (chlorine)                                   reverse of the chlorination of a saturated carbon               1.310                   1.270                          -21.5